## Proton affinities (calculated, isolated molecules, 298.15 K, ±0.5 kcal/mol)

### C=CC(CC)OC(C)=O

ion formed: atom | proton affinity (kcal/mol)
- C=CC(CC)OC(C)=[OH+]: O | 203.4
- C=CC(CC)[OH+]C(C)=O: O | 185.6

### C=CC(CCO)OC(=O)CO

- C=CC(CCO)OC(=[OH+])CO: O | 207.1
- C=CC(CCO)OC(=O)C[OH2+]: O | 197.9

### C=CC(CCO)OC(=O)CS(C)(=O)=O

- C=CC(CC[OH2+])OC(=O)CS(C)(=O)=O: O | 208.6
- C=CC(CCO)OC(=[OH+])CS(C)(=O)=O: O | 203.0

### C=CC(CCO)OC(=O)Cc1ccc(C#N)cc1

- C=CC(CCO)OC(=[OH+])Cc1ccc(C#N)cc1: O | 202.4
- C=CC(CCO)OC(=O)Cc1ccc(C#[NH+])cc1: N | 197.2
- C=CC(CCO)[OH+]C(=O)Cc1ccc(C#N)cc1: O | 192.8

### C=CC(CCO)OC(=O)Cc1ccc(OC)cc1

- C=CC(CCO)OC(=[OH+])Cc1ccc(OC)cc1: O | 215.7
- C=CC(CCO)OC(=O)Cc1ccc([OH+]C)cc1: O | 201.0
- C=CC(CCO)[OH+]C(=O)Cc1ccc(OC)cc1: O | 200.5

### C=CC(CCl)OC(=O)CC(F)F

- C=CC(CCl)OC(=[OH+])CC(F)F: O | 197.9
- C=CC(CCl)[OH+]C(=O)CC(F)F: O | 182.6

### C=CC(CCl)OC(C)=O

- C=CC(CCl)OC(C)=[OH+]: O | 199.7
- C=CC(CCl)[OH+]C(C)=O: O | 184.5

### C=CC(CF)OC(=O)CCCl

- C=CC(CF)OC(=[OH+])CCCl: O | 202.8
- C=CC(CF)[OH+]C(=O)CCCl: O | 179.0